Relaxed molecules, computed positions (Å). Atoms in the order of the SMILES, hydrogens last

O=P(O)(O)Oc1cccc(F)c1

{"atoms": ["O", "P", "O", "O", "O", "C", "C", "C", "C", "C", "F", "C", "H", "H", "H", "H", "H", "H"],
 "positions": [[2.342, 1.622, 0.637], [1.179, 1.445, 1.493], [1.225, 0.193, 2.45], [0.857, 2.645, 2.457], [-0.224, 1.264, 0.788], [-0.462, 0.222, -0.102], [-1.601, -0.539, 0.11], [-1.9, -1.56, -0.785], [-1.074, -1.819, -1.873], [0.05, -1.031, -2.04], [0.854, -1.266, -3.087], [0.385, -0.001, -1.179], [2.124, -0.129, 2.559], [1.276, 3.455, 2.153], [-2.23, -0.327, 0.96], [-2.784, -2.161, -0.631], [-1.286, -2.608, -2.577], [1.271, 0.596, -1.334]]}

Double bond: O1=P2
Aromatic bonds: C6:C7, C6:C12, C7:C8, C8:C9, C9:C10, C10:C12

Angles: O1–P2–O3 115°, O1–P2–O4 116°, O1–P2–O5 117°, O3–P2–O4 104°, O3–P2–O5 102°, O4–P2–O5 100°, P2–O5–C6 122°, O5–C6–C7 117°, O5–C6–C12 121°, C7–C6–C12 122°, C6–C7–C8 119°, C7–C8–C9 121°, C8–C9–C10 118°, C9–C10–F11 119°, C9–C10–C12 123°, F11–C10–C12 118°, C6–C12–C10 117°

O=C[C@@H]1CC[C@H](CO)CC1

{"atoms": ["O", "C", "C", "C", "C", "C", "C", "O", "C", "C", "H", "H", "H", "H", "H", "H", "H", "H", "H", "H", "H", "H", "H", "H"],
 "positions": [[0.712, -1.082, 3.223], [-0.198, -1.419, 2.505], [-0.134, -1.516, 1.003], [1.242, -1.149, 0.442], [1.293, 0.327, 0.071], [0.322, 0.647, -1.075], [-0.057, 2.118, -1.023], [-0.853, 2.537, -2.122], [-0.924, -0.252, -1.019], [-1.254, -0.626, 0.42], [-1.187, -1.66, 2.94], [-0.372, -2.557, 0.757], [2.006, -1.386, 1.181], [1.446, -1.75, -0.446], [1.033, 0.92, 0.954], [2.306, 0.621, -0.205], [0.835, 0.47, -2.025], [-0.66, 2.313, -0.135], [0.847, 2.731, -0.945], [-0.321, 2.467, -2.917], [-1.761, 0.265, -1.49], [-0.756, -1.167, -1.591], [-2.214, -1.138, 0.484], [-1.349, 0.287, 1.015]]}

Double bond: O1=C2

Angles: O1–C2–C3 125°, C2–C3–C4 113°, C2–C3–C10 108°, C4–C3–C10 112°, C3–C4–C5 111°, C4–C5–C6 111°, C5–C6–C7 109°, C5–C6–C9 111°, C7–C6–C9 111°, C6–C7–O8 114°, C6–C9–C10 111°, C3–C10–C9 110°

C=C[C@H](CC#N)S/C=C\CC(C)=O

{"atoms": ["C", "C", "C", "C", "C", "N", "S", "C", "C", "C", "C", "C", "O", "H", "H", "H", "H", "H", "H", "H", "H", "H", "H", "H", "H", "H"],
 "positions": [[0.958, -3.348, 0.576], [-0.351, -3.104, 0.509], [-0.992, -1.965, -0.219], [-0.036, -1.228, -1.157], [-0.713, -0.18, -1.917], [-1.247, 0.662, -2.502], [-1.793, -0.827, 0.975], [-0.368, -0.294, 1.867], [0.171, 0.923, 1.741], [-0.277, 1.998, 0.809], [0.735, 2.256, -0.297], [0.43, 3.402, -1.218], [1.71, 1.548, -0.438], [1.69, -2.731, 0.075], [1.331, -4.186, 1.146], [-1.042, -3.743, 1.045], [-1.843, -2.337, -0.791], [0.771, -0.755, -0.594], [0.412, -1.933, -1.858], [0.062, -1.006, 2.557], [1.04, 1.145, 2.35], [-1.223, 1.739, 0.329], [-0.443, 2.936, 1.344], [-0.478, 3.165, -1.775], [0.246, 4.313, -0.649], [1.252, 3.548, -1.91]]}

Double bonds: C1=C2, C8=C9, C11=O13
Triple bond: C5#N6

Angles: C1–C2–C3 126°, C2–C3–C4 113°, C2–C3–S7 110°, C4–C3–S7 112°, C3–C4–C5 112°, C4–C5–N6 179°, C3–S7–C8 99°, S7–C8–C9 124°, C8–C9–C10 126°, C9–C10–C11 112°, C10–C11–C12 116°, C10–C11–O13 121°, C12–C11–O13 123°

CP(C)C/C(O)=C/N

{"atoms": ["C", "P", "C", "C", "C", "O", "C", "N", "H", "H", "H", "H", "H", "H", "H", "H", "H", "H", "H", "H"],
 "positions": [[0.14, -2.983, 0.426], [0.77, -1.457, -0.382], [-0.608, -1.169, -1.562], [0.254, -0.256, 0.939], [0.536, 1.154, 0.571], [1.854, 1.465, 0.565], [-0.39, 2.067, 0.243], [0.07, 3.379, -0.111], [-0.893, -2.874, 0.76], [0.767, -3.226, 1.283], [0.198, -3.813, -0.276], [-0.547, -1.894, -2.372], [-0.515, -0.172, -1.99], [-1.583, -1.258, -1.077], [-0.811, -0.379, 1.146], [0.815, -0.508, 1.841], [1.884, 2.398, 0.296], [-1.442, 1.816, 0.259], [-0.315, 4.088, 0.496], [-0.185, 3.623, -1.058]]}

Double bond: C5=C7

Angles: C1–P2–C3 99°, C1–P2–C4 97°, C3–P2–C4 98°, P2–C4–C5 113°, C4–C5–O6 114°, C4–C5–C7 125°, O6–C5–C7 121°, C5–C7–N8 117°

C#CC/C=C\[C@H]1C[C@@H]1c1cccs1

{"atoms": ["C", "C", "C", "C", "C", "C", "C", "C", "C", "C", "C", "C", "S", "H", "H", "H", "H", "H", "H", "H", "H", "H", "H", "H", "H"],
 "positions": [[3.931, -1.0, -3.438], [2.967, -0.455, -2.963], [1.813, 0.226, -2.372], [2.206, 1.077, -1.195], [1.677, 1.018, 0.029], [0.616, 0.112, 0.497], [0.568, -0.278, 1.952], [-0.462, 0.666, 1.414], [-1.857, 0.213, 1.238], [-2.536, -0.764, 1.911], [-3.87, -0.939, 1.446], [-4.181, -0.086, 0.427], [-2.857, 0.922, 0.025], [4.775, -1.487, -3.859], [1.355, 0.856, -3.138], [1.067, -0.514, -2.09], [2.991, 1.798, -1.385], [2.056, 1.711, 0.775], [0.265, -0.641, -0.194], [1.33, 0.129, 2.599], [0.257, -1.286, 2.181], [-0.337, 1.708, 1.679], [-2.096, -1.333, 2.715], [-4.565, -1.657, 1.852], [-5.114, 0.004, -0.104]]}

Double bond: C4=C5
Triple bond: C1#C2
Aromatic bonds: C9:C10, C9:S13, C10:C11, C11:C12, C12:S13

Angles: C1–C2–C3 179°, C2–C3–C4 112°, C3–C4–C5 126°, C4–C5–C6 127°, C5–C6–C7 119°, C5–C6–C8 119°, C7–C6–C8 59°, C6–C7–C8 61°, C6–C8–C7 60°, C6–C8–C9 119°, C7–C8–C9 120°, C8–C9–C10 129°, C8–C9–S13 120°, C10–C9–S13 111°, C9–C10–C11 113°, C10–C11–C12 112°, C11–C12–S13 112°, C9–S13–C12 92°

CC(=O)C=C=CC[N+](=O)[O-]

{"atoms": ["C", "C", "O", "C", "C", "C", "C", "N", "O", "O", "H", "H", "H", "H", "H", "H", "H"],
 "positions": [[-0.501, 0.319, 2.178], [-1.85, 0.241, 1.521], [-2.88, 0.106, 2.147], [-1.913, 0.331, 0.032], [-0.844, 0.471, -0.711], [0.247, 0.582, -1.421], [1.026, -0.624, -1.85], [2.243, -0.725, -0.972], [3.233, -0.108, -1.325], [2.135, -1.378, 0.052], [-0.03, 1.276, 1.95], [-0.622, 0.215, 3.251], [0.156, -0.463, 1.794], [-2.902, 0.267, -0.406], [0.643, 1.558, -1.673], [1.398, -0.532, -2.865], [0.464, -1.538, -1.704]]}

Double bonds: C2=O3, C4=C5, C5=C6, N8=O9

Angles: C1–C2–O3 123°, C1–C2–C4 118°, O3–C2–C4 119°, C2–C4–C5 123°, C4–C5–C6 178°, C5–C6–C7 121°, C6–C7–N8 108°, C7–N8–O9 117°, C7–N8–O10 117°, O9–N8–O10 126°

NC[SiH2]CS

{"atoms": ["N", "C", "Si", "C", "S", "H", "H", "H", "H", "H", "H", "H", "H", "H"],
 "positions": [[-0.24, -1.501, -1.053], [-0.189, -0.058, -1.334], [-0.563, 0.969, 0.197], [0.778, 0.812, 1.491], [0.946, -0.88, 2.141], [-0.083, -2.035, -1.897], [-1.157, -1.761, -0.713], [-0.859, 0.259, -2.143], [0.824, 0.193, -1.658], [-1.853, 0.531, 0.771], [-0.668, 2.384, -0.227], [0.522, 1.435, 2.349], [1.736, 1.167, 1.109], [0.806, -1.515, 0.967]]}

Angles: N1–C2–Si3 112°, C2–Si3–C4 112°, Si3–C4–S5 113°

C#Cc1ncccc1Cl

{"atoms": ["C", "C", "C", "N", "C", "C", "C", "C", "Cl", "H", "H", "H", "H"],
 "positions": [[-2.475, 2.237, 0.226], [-1.575, 1.449, 0.075], [-0.508, 0.51, -0.092], [0.07, 0.448, -1.301], [1.066, -0.416, -1.477], [1.541, -1.258, -0.478], [0.95, -1.2, 0.774], [-0.089, -0.303, 0.969], [-0.849, -0.197, 2.509], [-3.267, 2.933, 0.351], [1.504, -0.434, -2.466], [2.354, -1.94, -0.676], [1.277, -1.828, 1.588]]}

Triple bond: C1#C2
Aromatic bonds: C3:N4, C3:C8, N4:C5, C5:C6, C6:C7, C7:C8

Angles: C1–C2–C3 179°, C2–C3–N4 117°, C2–C3–C8 121°, N4–C3–C8 122°, C3–N4–C5 118°, N4–C5–C6 124°, C5–C6–C7 119°, C6–C7–C8 118°, C3–C8–C7 120°, C3–C8–Cl9 121°, C7–C8–Cl9 120°